# Conformers (computed, isolated molecules, atoms numbered as in the SMILES, hydrogens last, from a machine-learned potential, ±0.1 kcal/mol)

## CC(=O)OC[C@@H](C#N)OC(C)=O

| conformer | shape | energy above the lowest (kcal/mol) |
| --- | --- | --- |
| 1 | C1-C2-O4-C5 174°; C2-O4-C5-C6 -78°; O4-C5-C6-C7 -180°; C5-C6-O9-C10 97°; C6-O9-C10-C11 -179° | 0.00 |
| 2 | C1-C2-O4-C5 -178°; C2-O4-C5-C6 -80°; O4-C5-C6-C7 176°; C5-C6-O9-C10 159°; C6-O9-C10-C11 180° | 1.44 |
| 3 | C1-C2-O4-C5 -180°; C2-O4-C5-C6 79°; O4-C5-C6-C7 58°; C5-C6-O9-C10 163°; C6-O9-C10-C11 180° | 1.59 |
| 4 | C1-C2-O4-C5 -180°; C2-O4-C5-C6 179°; O4-C5-C6-C7 171°; C5-C6-O9-C10 159°; C6-O9-C10-C11 180° | 1.85 |
| 5 | C1-C2-O4-C5 -178°; C2-O4-C5-C6 176°; O4-C5-C6-C7 -57°; C5-C6-O9-C10 85°; C6-O9-C10-C11 179° | 2.08 |

## NCCOC(=S)CC(N)=O

| conformer | shape | energy above the lowest (kcal/mol) |
| --- | --- | --- |
| 1 | H11-N1-C2-C3 -67°; N1-C2-C3-O4 65°; C2-C3-O4-C5 -172°; C3-O4-C5-S6 -3°; O4-C5-C7-C8 -78° | 0.00 |
| 2 | H11-N1-C2-C3 -67°; N1-C2-C3-O4 64°; C2-C3-O4-C5 179°; C3-O4-C5-S6 0°; O4-C5-C7-C8 91° | 0.21 |
| 3 | H11-N1-C2-C3 -55°; N1-C2-C3-O4 -62°; C2-C3-O4-C5 107°; C3-O4-C5-S6 7°; O4-C5-C7-C8 87°; hydrogen bond N1-H···O10 2.19 Å | 0.90 |
| 4 | H11-N1-C2-C3 -67°; N1-C2-C3-O4 64°; C2-C3-O4-C5 175°; C3-O4-C5-S6 4°; O4-C5-C7-C8 82° | 2.31 |

## C[S@@](=O)/C=C/OCc1ccncc1

| conformer | shape | energy above the lowest (kcal/mol) |
| --- | --- | --- |
| 1 | C1-S2-C4-C5 -116°; C4-C5-O6-C7 0°; C5-O6-C7-C8 -71°; O6-C7-C8-C9 154° | 0.00 |
| 2 | C1-S2-C4-C5 -118°; C4-C5-O6-C7 -4°; C5-O6-C7-C8 74°; O6-C7-C8-C9 -157° | 0.35 |
| 3 | C1-S2-C4-C5 128°; C4-C5-O6-C7 -3°; C5-O6-C7-C8 74°; O6-C7-C8-C9 30° | 0.36 |
| 4 | C1-S2-C4-C5 -116°; C4-C5-O6-C7 0°; C5-O6-C7-C8 -179°; O6-C7-C8-C9 -158° | 0.66 |